## Bond dissociation enthalpy by substituent (calculated, isolated molecules, 298.15 K, ±2 kJ/mol)

substituent: molecule | product | bond dissociation enthalpy (kJ/mol)
methoxy: C#CCCCCCOC | C#CCCCC[CH]OC + [H] | 399
vinyl: C#CCCCCCC=C | C#CCCCC[CH]C=C + [H] | 358
methyl: C#CCCCCCC | C#CCCCC[CH]C + [H] | 413
carboxy: C#CCCCCCC(=O)O | C#CCCCC[CH]C(=O)O + [H] | 393
phenyl: C#CCCCCCc1ccccc1 | C#CCCCC[CH]c1ccccc1 + [H] | 372
bromo: C#CCCCCCBr | C#CCCCC[CH]Br + [H] | 413
nitro: C#CCCCCC[N+](=O)[O-] | C#CCCCC[CH][N+](=O)[O-] + [H] | 404
ethynyl: C#CCCCCCC#C | C#C[CH]CCCCC#C + [H] | 373
mercapto: C#CCCCCCS | C#CCCCC[CH]S + [H] | 393
hydroxy: C#CCCCCCO | C#CCCCC[CH]O + [H] | 398
acetamido: C#CCCCCCNC(C)=O | C#CCCCC[CH]NC(C)=O + [H] | 393
amino: C#CCCCCCN | C#CCCCC[CH]N + [H] | 385

hydroxy: CS(=O)(=O)CNC(=O)NCO | CS(=O)(=O)CNC(=O)N[CH]O + [H] | 397
isopropyl: CC(C)CNC(=O)NCS(C)(=O)=O | CC(C)[CH]NC(=O)NCS(C)(=O)=O + [H] | 396
acetoxy: CC(=O)OCNC(=O)NCS(C)(=O)=O | CC(=O)O[CH]NC(=O)NCS(C)(=O)=O + [H] | 413
mercapto: CS(=O)(=O)CNC(=O)NCS | CS(=O)(=O)CNC(=O)N[CH]S + [H] | 389
ethyl: CCCNC(=O)NCS(C)(=O)=O | CC[CH]NC(=O)NCS(C)(=O)=O + [H] | 393
carboxy: CS(=O)(=O)CNC(=O)NCC(=O)O | CS(=O)(=O)CNC(=O)N[CH]C(=O)O + [H] | 352
cyano: CS(=O)(=O)CNC(=O)NCC#N | CS(=O)(=O)CNC(=O)N[CH]C#N + [H] | 358
tert-butyl: CC(C)(C)CNC(=O)NCS(C)(=O)=O | CC(C)(C)[CH]NC(=O)NCS(C)(=O)=O + [H] | 398
trifluoromethyl: CS(=O)(=O)CNC(=O)NCC(F)(F)F | CS(=O)(=O)CNC(=O)N[CH]C(F)(F)F + [H] | 406
amino: CS(=O)(=O)CNC(=O)NCN | CS(=O)(=O)CNC(=O)N[CH]N + [H] | 387
ethynyl: C#CCNC(=O)NCS(C)(=O)=O | C#C[CH]NC(=O)NCS(C)(=O)=O + [H] | 346
methoxy: COCNC(=O)NCS(C)(=O)=O | CO[CH]NC(=O)NCS(C)(=O)=O + [H] | 406

mercapto: CC(=O)CCC(S)Br | [CH2]C(C)=O + [CH2]C(S)Br | 351
aminomethyl: CC(=O)CCC(Br)CN | [CH2]C(C)=O + [CH2]C(Br)CN | 348
4-methoxyphenyl: COc1ccc(C(Br)CCC(C)=O)cc1 | [CH2]C(Br)c1ccc(OC)cc1 + [CH2]C(C)=O | 349
2-thienyl: CC(=O)CCC(Br)c1cccs1 | [CH2]C(C)=O + [CH2]C(Br)c1cccs1 | 351
methyl: CC(=O)CCC(C)Br | [CH2]C(C)=O + [CH2]C(C)Br | 349
H: CC(=O)CCCBr | [CH2]C(C)=O + [CH2]CBr | 348